Geometry (calculated, isolated molecules, Å, at the energy minimum)

42
C14H24N2OS
H -0.97 -1.34 0.77
C -1.89 -2.16 -1.61
C 1.17 1.53 0.85
H 2.00 -1.63 1.88
S -0.13 0.09 2.86
H 2.91 -0.57 0.82
H -0.46 3.19 -0.12
C 1.90 -0.81 1.18
H 1.11 0.60 4.85
H -1.25 -3.77 -0.34
H 0.42 -1.20 -2.69
H 0.06 -2.67 1.19
C -1.53 -0.72 -1.90
C -1.85 -0.06 -3.26
O 1.26 3.26 2.51
H -0.64 0.80 5.04
H -0.01 -3.21 -1.42
C -0.21 -2.02 0.36
N 0.26 1.11 -0.21
H -2.01 -2.71 -2.55
H -1.92 -0.07 -1.11
C 0.76 2.86 1.47
C 0.21 0.99 4.39
H 1.79 0.32 -1.32
H 0.09 0.85 -4.05
C -0.82 -2.87 -0.77
C 1.39 0.44 1.90
C -0.50 0.71 -3.15
C -0.05 -0.37 -2.14
N -0.16 3.56 0.77
H -0.41 4.48 1.07
H -2.76 0.53 -3.36
C 0.82 -0.03 -0.95
H 2.13 0.77 2.63
H -0.63 1.66 -2.64
H 2.14 1.73 0.38
C 1.06 -1.24 -0.04
H -0.61 0.83 0.24
H 0.31 2.06 4.20
H 1.68 -1.95 -0.61
H -2.85 -2.21 -1.10
H -1.81 -0.79 -4.07
SMILES: CS[C@H]1C[C@H]2CCC[C@@H]3CC[C@H]3[C@H]2N[C@H]1C(N)=O